Calculated tautomeric equilibria (gas phase, 298.15 K, ±1.5 to 4 kJ/mol):

tautomer A: tautomer B | ΔH (A to B) (kJ/mol) | ΔG (A to B) (kJ/mol)
- C=C(O)N=c1nc(C(=C)O)cc[nH]1: CC(=O)Nc1nccc(C(C)=O)n1 | -171 | -176
- C=C(O)c1ccnc(NC(C)=O)n1: CC(=O)Nc1nccc(C(C)=O)n1 | -31 | -34
- C=C(O)c1ccnc(=NC(C)=O)[nH]1: CC(=O)Nc1nccc(C(C)=O)n1 | -91 | -93
- CC(=O)N=c1nc(C(C)=O)cc[nH]1: CC(=O)Nc1nccc(C(C)=O)n1 | -44 | -44
- C#CC1CCCCC1OC(=C)O: C#CC1CCCCC1OC(C)=O | -112 | -114
- CN(C)c1nc2cc(C(C)(C)C)ccc2[nH]1: CN(C)c1nc2ccc(C(C)(C)C)cc2[nH]1 | 0 | 0
- OC(=NC1CCCCO1)N=c1cnc2c([nH]1)OCSC2: O=C(Nc1cnc2c(n1)OCSC2)NC1CCCCO1 | -133 | -133
- O=C(N=c1cnc2c([nH]1)OCSC2)NC1CCCCO1: O=C(Nc1cnc2c(n1)OCSC2)NC1CCCCO1 | -39 | -40
- OC(=NC1CCCCO1)Nc1cnc2c(n1)OCSC2: O=C(Nc1cnc2c(n1)OCSC2)NC1CCCCO1 | -53 | -55
- C=Cc1cnc(C(=C)O)cn1: C=Cc1cnc(C(C)=O)cn1 | -34 | -38
- CS(=O)(=O)C1=C2C=CC(C(N)=O)C=C2N=C1: CS(=O)(=O)c1c[nH]c2cc(C(N)=O)ccc12 | -149 | -147
- CS(=O)(=O)c1c[nH]c2cc(C(=N)O)ccc12: CS(=O)(=O)c1c[nH]c2cc(C(N)=O)ccc12 | -49 | -50
- CS(=O)(=O)C1=C2C=CC(C(=N)O)C=C2N=C1: CS(=O)(=O)c1c[nH]c2cc(C(N)=O)ccc12 | -201 | -201
- CS(=O)(=O)C1=c2ccc(=C(N)O)cc2N=C1: CS(=O)(=O)c1c[nH]c2cc(C(N)=O)ccc12 | -142 | -142
- COc1ccc(C(O)(C#N)CN=C(C)O)cc1: COc1ccc(C(O)(C#N)CNC(C)=O)cc1 | -56 | -56
- C=C(O)NCC(O)(C#N)c1ccc(OC)cc1: COc1ccc(C(O)(C#N)CNC(C)=O)cc1 | -119 | -121
- CCOC(O)=NCS: CCOC(=O)NCS | -81 | -82